# Conformers (calculated, gas phase, atoms numbered as in the SMILES, hydrogens last, from a machine-learned potential, ±0.004 eV)

## N#C[C@H]1CC[C@@H]1C(N)=O

conformer	shape	ΔE (eV)
1	C5-C6-C7-N8 129°; C6-C7-N8-H16 9°	0.000
2	C5-C6-C7-N8 99°; C6-C7-N8-H16 -177°	0.050

## C#Cc1nc(C(C)=O)sc1/C=N/c1nnon1

conformer	shape	ΔE (eV)
1	N4-C5-C6-C7 1°; S9-C10-C11-N12 0°; C11-N12-C13-N14 0°	0.000
2	N4-C5-C6-C7 0°; S9-C10-C11-N12 -180°; C11-N12-C13-N14 1°	0.169

## COC(=O)c1n[nH]nc1C(=O)Cc1ccnnc1

conformer	shape	ΔE (eV)
1	C1-O2-C3-O4 4°; O2-C3-C5-N6 -130°; N8-C9-C10-O11 -162°; C9-C10-C12-C13 77°; C10-C12-C13-C14 71°	0.000
2	C1-O2-C3-O4 -1°; O2-C3-C5-N6 -40°; N8-C9-C10-O11 151°; C9-C10-C12-C13 -68°; C10-C12-C13-C14 -67°	0.003
3	C1-O2-C3-O4 5°; O2-C3-C5-N6 -130°; N8-C9-C10-O11 -161°; C9-C10-C12-C13 76°; C10-C12-C13-C14 -103°	0.014
4	C1-O2-C3-O4 5°; O2-C3-C5-N6 -122°; N8-C9-C10-O11 -171°; C9-C10-C12-C13 -84°; C10-C12-C13-C14 -65°	0.015
5	C1-O2-C3-O4 0°; O2-C3-C5-N6 49°; N8-C9-C10-O11 -164°; C9-C10-C12-C13 -88°; C10-C12-C13-C14 -67°	0.029